Conformers of CS(=O)(=O)[C@H]1CO[C@@H]([N+](=O)[O-])C1 (calculated, isolated molecules, atoms numbered as in the SMILES, hydrogens last, machine-learned potential, ±0.1 kcal/mol):

{"conformer": "1", "shape": "C1-S2-C5-C6 -65°; O7-C8-N9-O10 8°", "delta_e_kcal_per_mol": 0.00}
{"conformer": "2", "shape": "C1-S2-C5-C6 61°; O7-C8-N9-O10 -169°", "delta_e_kcal_per_mol": 0.99}
{"conformer": "3", "shape": "C1-S2-C5-C6 175°; O7-C8-N9-O10 10°", "delta_e_kcal_per_mol": 1.01}
{"conformer": "4", "shape": "C1-S2-C5-C6 -54°; O7-C8-N9-O10 -139°", "delta_e_kcal_per_mol": 2.69}